Calculated tautomeric equilibria (isolated molecules, 298.15 K, ±3 kJ/mol)

| tautomer A | tautomer B | ΔH (A to B) (kJ/mol) | ΔG (A to B) (kJ/mol) |
| --- | --- | --- | --- |
| CP(C)C1CCC(c2ccc([N+](=O)[O-])cc2)=C1O | CP(C)C1CCC(c2ccc([N+](=O)[O-])cc2)C1=O | -27 | -26 |
| CP(C)C1=C(O)C(c2ccc([N+](=O)[O-])cc2)CC1 | CP(C)C1CCC(c2ccc([N+](=O)[O-])cc2)C1=O | -29 | -28 |